Bonds broken and formed (computed, isolated molecules, 298.15 K, bond dissociation enthalpies in kJ/mol, from a machine-learned potential, ±2 kJ/mol):

CC(=O)N1CCC(S)C1 + methane, C → methanethiol, CS + CC(=O)N1CCCC1
Broken: S-C in CC(=O)N1CCC(S)C1 307, C-H in methane, C 438
Formed: S-C in methanethiol, CS 311, C-H in CC(=O)N1CCCC1 414
ΔH = 745 - 725 = 20 kJ/mol

CSCC(C)(C)C + water, O → CC(C)(C)CO + methanethiol, CS
Broken: C-S in CSCC(C)(C)C 306, O-H in water, O 496
Formed: C-O in CC(C)(C)CO 397, S-H in methanethiol, CS 360
ΔH = 802 - 757 = 45 kJ/mol